Relaxed molecules: calculated positions (Å); atoms in the order of the SMILES, hydrogens last

# COc1ccc(/C=C\C(=O)CC2CC2)cc1

atom,x (Å),y (Å),z (Å)
C1,-2.942,2.812,-1.325
O2,-1.583,3.202,-1.373
C3,-0.657,2.211,-1.359
C4,0.678,2.626,-1.381
C5,1.693,1.690,-1.375
C6,1.414,0.316,-1.321
C7,2.514,-0.655,-1.301
C8,2.527,-1.838,-0.671
C9,1.467,-2.380,0.229
O10,0.991,-3.477,0.023
C11,1.126,-1.575,1.467
C12,-0.128,-2.032,2.154
C13,-0.766,-1.136,3.175
C14,-1.429,-1.353,1.839
C15,0.079,-0.080,-1.322
C16,-0.957,0.852,-1.339
H17,-3.213,2.215,-2.198
H18,-3.517,3.730,-1.322
H19,-3.156,2.245,-0.417
H20,0.890,3.685,-1.410
H21,2.723,2.021,-1.399
H22,3.387,-0.388,-1.888
H23,3.361,-2.510,-0.832
H24,1.994,-1.682,2.129
H25,1.076,-0.515,1.213
H26,-0.180,-3.094,2.340
H27,-1.214,-1.593,4.044
H28,-0.307,-0.174,3.353
H29,-1.402,-0.532,1.137
H30,-2.322,-1.956,1.808
H31,-0.169,-1.134,-1.333
H32,-1.979,0.505,-1.347

Bonds of each atom but hydrogen, with their lengths:
C1: O2 1.415, H17 1.092, H18 1.083, H19 1.092
O2: C1 1.415, C3 1.356
C3: O2 1.356, C4 1.398, C16 1.392
C4: C3 1.398, C5 1.381, H20 1.080
C5: C4 1.381, C6 1.403, H21 1.082
C6: C5 1.403, C7 1.467, C15 1.392
C7: C6 1.467, C8 1.340, H22 1.085
C8: C7 1.340, C9 1.492, H23 1.083
C9: C8 1.492, O10 1.213, C11 1.516
O10: C9 1.213
C11: C9 1.516, C12 1.501, H24 1.097, H25 1.091
C12: C11 1.501, C13 1.501, C14 1.501, H26 1.079
C13: C12 1.501, C14 1.507, H27 1.079, H28 1.081
C14: C12 1.501, C13 1.507, H29 1.081, H30 1.078
C15: C6 1.392, C16 1.394, H31 1.083
C16: C3 1.392, C15 1.394, H32 1.079

Angles: C1–O2–C3 117°, O2–C3–C4 116°, O2–C3–C16 124°, C4–C3–C16 120°, C3–C4–C5 120°, C4–C5–C6 121°, C5–C6–C7 120°, C5–C6–C15 118°, C7–C6–C15 122°, C6–C7–C8 127°, C7–C8–C9 127°, C8–C9–O10 120°, C8–C9–C11 117°, O10–C9–C11 122°, C9–C11–C12 114°, C11–C12–C13 119°, C11–C12–C14 119°, C13–C12–C14 60°, C12–C13–C14 60°, C12–C14–C13 60°, C6–C15–C16 122°, C3–C16–C15 120°

C7=C8 Z: C6 and C9 on the same side

# COCC[C@@H](O)[C@@H](O)Br

atom,x (Å),y (Å),z (Å)
C1,1.870,0.234,-1.535
O2,1.137,-0.747,-0.818
C3,-0.245,-0.786,-1.166
C4,-1.075,0.323,-0.543
C5,-1.299,0.238,0.968
O6,-1.902,-0.999,1.324
C7,-0.089,0.421,1.882
O8,0.825,-0.597,1.821
Br9,0.737,2.196,1.524
H10,2.902,0.161,-1.203
H11,1.503,1.239,-1.331
H12,1.816,0.031,-2.605
H13,-0.333,-0.744,-2.254
H14,-0.608,-1.758,-0.837
H15,-2.065,0.265,-0.997
H16,-0.667,1.302,-0.797
H17,-2.014,1.016,1.237
H18,-1.191,-1.613,1.532
H19,-0.424,0.509,2.910
H20,1.121,-0.691,0.891

Bonds of each atom but hydrogen, with their lengths:
C1: O2 1.419, H10 1.087, H11 1.089, H12 1.090
O2: C1 1.419, C3 1.426
C3: O2 1.426, C4 1.519, H13 1.092, H14 1.088
C4: C3 1.519, C5 1.530, H15 1.091, H16 1.091
C5: C4 1.530, O6 1.421, C7 1.527, H17 1.090
O6: C5 1.421, H18 0.962
C7: C5 1.527, O8 1.369, Br9 1.990, H19 1.085
O8: C7 1.369, H20 0.980
Br9: C7 1.990

Angles: C1–O2–C3 113°, O2–C3–C4 114°, C3–C4–C5 116°, C4–C5–O6 111°, C4–C5–C7 118°, O6–C5–C7 107°, C5–C7–O8 114°, C5–C7–Br9 109°, O8–C7–Br9 112°

C5 [C@@H]: H17, O6, C7 clockwise seen from C4
C7 [C@@H]: H19, O8, Br9 clockwise seen from C5

# CC#C/C=C(/OC(F)(F)F)C1CC1

atom,x (Å),y (Å),z (Å)
C1,1.725,-1.489,-3.257
C2,0.841,-1.268,-2.119
C3,0.116,-1.068,-1.173
C4,-0.775,-0.892,-0.078
C5,-0.821,0.236,0.645
O6,-1.729,0.458,1.681
C7,-2.698,-0.429,1.972
F8,-2.214,-1.602,2.384
F9,-3.507,-0.671,0.940
F10,-3.419,0.085,2.951
C11,0.029,1.430,0.489
C12,0.975,1.787,1.607
C13,1.509,1.289,0.299
H14,1.237,-1.204,-4.187
H15,2.008,-2.538,-3.330
H16,2.634,-0.898,-3.157
H17,-1.442,-1.712,0.137
H18,-0.457,2.263,-0.003
H19,1.012,1.113,2.451
H20,1.082,2.832,1.850
H21,1.907,0.288,0.267
H22,1.989,1.994,-0.364

Bonds of each atom but hydrogen, with their lengths:
C1: C2 1.458, H14 1.088, H15 1.089, H16 1.089
C2: C1 1.458, C3 1.209
C3: C2 1.209, C4 1.423
C4: C3 1.423, C5 1.341, H17 1.079
C5: C4 1.341, O6 1.395, C11 1.474
O6: C5 1.395, C7 1.346
C7: O6 1.346, F8 1.334, F9 1.333, F10 1.320
F8: C7 1.334
F9: C7 1.333
F10: C7 1.320
C11: C5 1.474, C12 1.507, C13 1.499, H18 1.083
C12: C11 1.507, C13 1.498, H19 1.081, H20 1.078
C13: C11 1.499, C12 1.498, H21 1.078, H22 1.080

Angles: C1–C2–C3 179°, C2–C3–C4 177°, C3–C4–C5 123°, C4–C5–O6 124°, C4–C5–C11 127°, O6–C5–C11 109°, C5–O6–C7 122°, O6–C7–F8 113°, O6–C7–F9 113°, O6–C7–F10 107°, F8–C7–F9 107°, F8–C7–F10 108°, F9–C7–F10 108°, C5–C11–C12 118°, C5–C11–C13 120°, C12–C11–C13 60°, C11–C12–C13 60°, C11–C13–C12 60°

C4=C5 E: C3 and O6 on opposite sides

# CSCC(=O)O/N=C/C(C)(C)C

atom,x (Å),y (Å),z (Å)
C1,-3.364,2.943,0.010
S2,-1.633,2.563,-0.311
C3,-1.846,1.392,-1.674
C4,-2.492,0.130,-1.172
O5,-3.665,-0.101,-1.271
O6,-1.722,-0.783,-0.514
N7,-0.345,-0.439,-0.459
C8,0.259,-1.256,0.303
C9,1.735,-1.136,0.546
C10,1.943,-0.969,2.054
C11,2.393,-2.438,0.082
C12,2.335,0.051,-0.198
H13,-3.916,2.050,0.293
H14,-3.826,3.400,-0.863
H15,-3.375,3.652,0.834
H16,-0.857,1.212,-2.081
H17,-2.504,1.819,-2.427
H18,-0.289,-2.056,0.798
H19,1.509,-1.803,2.607
H20,3.009,-0.935,2.277
H21,1.487,-0.045,2.409
H22,1.961,-3.302,0.590
H23,3.460,-2.413,0.306
H24,2.270,-2.575,-0.992
H25,1.868,0.984,0.111
H26,2.202,-0.052,-1.274
H27,3.403,0.108,0.014

Bonds of each atom but hydrogen, with their lengths:
C1: S2 1.801, H13 1.087, H14 1.088, H15 1.087
S2: C1 1.801, C3 1.810
C3: S2 1.810, C4 1.504, H16 1.085, H17 1.087
C4: C3 1.504, O5 1.200, O6 1.364
O5: C4 1.200
O6: C4 1.364, N7 1.420
N7: O6 1.420, C8 1.270
C8: N7 1.270, C9 1.501, H18 1.089
C9: C8 1.501, C10 1.531, C11 1.531, C12 1.524
C10: C9 1.531, H19 1.091, H20 1.090, H21 1.090
C11: C9 1.531, H22 1.091, H23 1.091, H24 1.090
C12: C9 1.524, H25 1.088, H26 1.089, H27 1.090

Angles: C1–S2–C3 99°, S2–C3–C4 110°, C3–C4–O5 124°, C3–C4–O6 119°, O5–C4–O6 118°, C4–O6–N7 114°, O6–N7–C8 109°, N7–C8–C9 121°, C8–C9–C10 108°, C8–C9–C11 108°, C8–C9–C12 112°, C10–C9–C11 109°, C10–C9–C12 110°, C11–C9–C12 110°

N7=C8 E: O6 and C9 on opposite sides

# C=CC(=C)OC(C)=O

atom,x (Å),y (Å),z (Å)
C1,0.118,0.738,2.404
C2,0.143,1.524,1.324
C3,-0.041,1.062,-0.045
C4,0.008,1.870,-1.107
O5,-0.334,-0.294,-0.114
C6,0.165,-1.079,-1.111
C7,-0.296,-2.490,-0.904
O8,0.868,-0.693,-1.999
H9,0.263,1.153,3.390
H10,-0.050,-0.325,2.320
H11,0.306,2.589,1.427
H12,0.207,2.918,-0.941
H13,-0.124,1.517,-2.114
H14,0.103,-2.869,0.034
H15,0.048,-3.104,-1.729
H16,-1.381,-2.518,-0.838

Bonds of each atom but hydrogen, with their lengths:
C1: C2 1.336, H9 1.080, H10 1.079
C2: C1 1.336, C3 1.457, H11 1.082
C3: C2 1.457, C4 1.335, O5 1.389
C4: C3 1.335, H12 1.080, H13 1.075
O5: C3 1.389, C6 1.364
C6: O5 1.364, C7 1.499, O8 1.197
C7: C6 1.499, H14 1.088, H15 1.084, H16 1.087
O8: C6 1.197

Angles: C1–C2–C3 125°, C2–C3–C4 123°, C2–C3–O5 113°, C4–C3–O5 124°, C3–O5–C6 121°, O5–C6–C7 109°, O5–C6–O8 125°, C7–C6–O8 126°

# NCc1cc(-c2ccc(N)cc2)no1

atom,x (Å),y (Å),z (Å)
N1,-2.792,4.187,-0.687
C2,-3.083,2.782,-0.954
C3,-1.902,1.872,-0.891
C4,-1.537,0.866,-0.062
C5,-0.256,0.461,-0.546
C6,0.622,-0.592,-0.030
C7,1.845,-0.875,-0.645
C8,2.673,-1.867,-0.154
C9,2.304,-2.614,0.971
N10,3.166,-3.573,1.496
C11,1.085,-2.334,1.588
C12,0.259,-1.336,1.092
N13,0.102,1.183,-1.584
O14,-0.941,2.078,-1.809
H15,-2.350,4.280,0.218
H16,-2.126,4.531,-1.367
H17,-3.821,2.431,-0.235
H18,-3.537,2.712,-1.942
H19,-2.097,0.472,0.766
H20,2.140,-0.306,-1.516
H21,3.619,-2.068,-0.638
H22,2.715,-4.286,2.044
H23,3.809,-3.968,0.832
H24,0.786,-2.896,2.464
H25,-0.681,-1.140,1.590

Bonds of each atom but hydrogen, with their lengths:
N1: C2 1.459, H15 1.011, H16 1.012
C2: N1 1.459, C3 1.492, H17 1.088, H18 1.090
C3: C2 1.492, C4 1.354, O14 1.345
C4: C3 1.354, C5 1.428, H19 1.074
C5: C4 1.428, C6 1.465, N13 1.314
C6: C5 1.465, C7 1.398, C12 1.394
C7: C6 1.398, C8 1.382, H20 1.081
C8: C7 1.382, C9 1.400, H21 1.081
C9: C8 1.400, N10 1.392, C11 1.395
N10: C9 1.392, H22 1.006, H23 1.005
C11: C9 1.395, C12 1.387, H24 1.083
C12: C6 1.394, C11 1.387, H25 1.082
N13: C5 1.314, O14 1.393
O14: C3 1.345, N13 1.393

Angles: N1–C2–C3 115°, C2–C3–C4 134°, C2–C3–O14 116°, C4–C3–O14 110°, C3–C4–C5 104°, C4–C5–C6 128°, C4–C5–N13 111°, C6–C5–N13 121°, C5–C6–C7 121°, C5–C6–C12 121°, C7–C6–C12 118°, C6–C7–C8 121°, C7–C8–C9 121°, C8–C9–N10 120°, C8–C9–C11 119°, N10–C9–C11 121°, C9–C11–C12 120°, C6–C12–C11 121°, C5–N13–O14 106°, C3–O14–N13 109°

# CO[C@@H](C#N)Cc1ccc(C#N)cc1

atom,x (Å),y (Å),z (Å)
C1,-2.585,0.749,1.886
O2,-1.778,1.019,0.751
C3,-1.961,0.090,-0.282
C4,-3.313,0.221,-0.873
N5,-4.368,0.330,-1.336
C6,-0.895,0.340,-1.346
C7,0.482,0.023,-0.834
C8,1.184,0.947,-0.059
C9,2.441,0.643,0.440
C10,3.013,-0.601,0.163
C11,4.315,-0.921,0.674
N12,5.364,-1.180,1.088
C13,2.323,-1.533,-0.613
C14,1.065,-1.215,-1.104
H15,-2.368,-0.244,2.285
H16,-2.339,1.501,2.627
H17,-3.647,0.816,1.637
H18,-1.869,-0.934,0.103
H19,-1.125,-0.277,-2.215
H20,-0.967,1.384,-1.649
H21,0.737,1.905,0.160
H22,2.985,1.359,1.039
H23,2.774,-2.490,-0.830
H24,0.534,-1.935,-1.713

Bonds of each atom but hydrogen, with their lengths:
C1: O2 1.419, H15 1.092, H16 1.084, H17 1.093
O2: C1 1.419, C3 1.401
C3: O2 1.401, C4 1.481, C6 1.527, H18 1.098
C4: C3 1.481, N5 1.157
N5: C4 1.157
C6: C3 1.527, C7 1.503, H19 1.090, H20 1.089
C7: C6 1.503, C8 1.395, C14 1.395
C8: C7 1.395, C9 1.386, H21 1.080
C9: C8 1.386, C10 1.397, H22 1.080
C10: C9 1.397, C11 1.435, C13 1.395
C11: C10 1.435, N12 1.157
N12: C11 1.157
C13: C10 1.395, C14 1.387, H23 1.080
C14: C7 1.395, C13 1.387, H24 1.082

Angles: C1–O2–C3 113°, O2–C3–C4 111°, O2–C3–C6 108°, C4–C3–C6 110°, C3–C4–N5 180°, C3–C6–C7 112°, C6–C7–C8 121°, C6–C7–C14 120°, C8–C7–C14 119°, C7–C8–C9 121°, C8–C9–C10 120°, C9–C10–C11 120°, C9–C10–C13 120°, C11–C10–C13 120°, C10–C11–N12 180°, C10–C13–C14 119°, C7–C14–C13 121°

C3 [C@@H]: H18, C4, C6 clockwise seen from O2

# C=CCC(=N)OCNC(C)=O

atom,x (Å),y (Å),z (Å)
C1,-2.393,-0.850,3.445
C2,-2.238,-0.543,2.159
C3,-1.447,-1.367,1.194
C4,-0.167,-0.699,0.757
N5,0.439,0.268,1.315
O6,0.315,-1.287,-0.351
C7,1.598,-0.808,-0.790
N8,1.554,0.522,-1.287
C9,1.363,0.790,-2.616
C10,1.245,2.257,-2.944
O11,1.332,-0.080,-3.463
H12,-2.973,-0.223,4.108
H13,-1.950,-1.744,3.866
H14,-2.692,0.360,1.767
H15,-2.026,-1.581,0.295
H16,-1.185,-2.330,1.635
H17,-0.067,0.551,2.149
H18,1.880,-1.472,-1.597
H19,2.285,-0.864,0.050
H20,1.439,1.249,-0.604
H21,0.848,2.360,-3.948
H22,0.601,2.775,-2.234
H23,2.232,2.717,-2.903

Bonds of each atom but hydrogen, with their lengths:
C1: C2 1.331, H12 1.081, H13 1.083
C2: C1 1.331, C3 1.495, H14 1.084
C3: C2 1.495, C4 1.509, H15 1.091, H16 1.091
C4: C3 1.509, N5 1.270, O6 1.344
N5: C4 1.270, H17 1.016
O6: C4 1.344, C7 1.438
C7: O6 1.438, N8 1.421, H18 1.082, H19 1.087
N8: C7 1.421, C9 1.369, H20 1.004
C9: N8 1.369, C10 1.508, O11 1.215
C10: C9 1.508, H21 1.085, H22 1.090, H23 1.090
O11: C9 1.215

Angles: C1–C2–C3 124°, C2–C3–C4 113°, C3–C4–N5 128°, C3–C4–O6 110°, N5–C4–O6 122°, C4–O6–C7 115°, O6–C7–N8 113°, C7–N8–C9 122°, N8–C9–C10 114°, N8–C9–O11 123°, C10–C9–O11 123°